Acidities (computed, isolated molecules, 298.15 K, ±0.5 kcal/mol)

**O=C(O)N1CCC(O)CC1=O**

ion formed	atom	deprotonation enthalpy (kcal/mol)
O=C(O)N1CCC(O)[CH-]C1=O	C	338.4
O=C([O-])N1CCC(O)CC1=O	O	342.8
O=C(O)N1CCC([O-])CC1=O	O	354.0

**CC(=O)NC(NC(=O)c1ccccc1)[N+](=O)[O-]**

ion formed	atom	deprotonation enthalpy (kcal/mol)
CC(=O)NC([N-]C(=O)c1ccccc1)[N+](=O)[O-]	N	330.2
CC(=O)[N-]C(NC(=O)c1ccccc1)[N+](=O)[O-]	N	332.9
CC(=O)N[C-](NC(=O)c1ccccc1)[N+](=O)[O-]	C	338.2
[CH2-]C(=O)NC(NC(=O)c1ccccc1)[N+](=O)[O-]	C	350.0

**NCCC(=O)OC(=O)CCF**

ion formed	atom	deprotonation enthalpy (kcal/mol)
NCCC(=O)OC(=O)[CH-]CF	C	343.9
NC[CH-]C(=O)OC(=O)CCF	C	351.2
[NH-]CCC(=O)OC(=O)CCF	N	377.6

**CC(C)(CC(F)(F)F)C(N)=O**

ion formed	atom	deprotonation enthalpy (kcal/mol)
CC(C)(CC(F)(F)F)C([NH-])=O	N	353.1

**C=C(C)C1NC1c1ccc(C#N)cc1**

ion formed	atom	deprotonation enthalpy (kcal/mol)
C=C(C)C1[N-]C1c1ccc(C#N)cc1	N	363.7

**CC(=O)CC(=O)C=CC[N+](=O)[O-]**

ion formed	atom	deprotonation enthalpy (kcal/mol)
CC(=O)CC(=O)C=C[CH-][N+](=O)[O-]	C	320.8
CC(=O)[CH-]C(=O)C=CC[N+](=O)[O-]	C	328.4
[CH2-]C(=O)CC(=O)C=CC[N+](=O)[O-]	C	351.0

**CC(C)C1CCCC1N**

ion formed	atom	deprotonation enthalpy (kcal/mol)
CC(C)C1CCCC1[NH-]	N	391.1

**CS(=O)(=O)C(N)C(=O)OC[N+](=O)[O-]**

ion formed	atom	deprotonation enthalpy (kcal/mol)
CS(=O)(=O)[C-](N)C(=O)OC[N+](=O)[O-]	C	335.0
CS(=O)(=O)C(N)C(=O)O[CH-][N+](=O)[O-]	C	340.0
[CH2-]S(=O)(=O)C(N)C(=O)OC[N+](=O)[O-]	C	349.7

**O=CC1CCC(C2CC2)CC1c1ccccc1**

ion formed	atom	deprotonation enthalpy (kcal/mol)
O=C[C-]1CCC(C2CC2)CC1c1ccccc1	C	358.8

**CC(=O)OCSCc1ccccc1**

ion formed	atom	deprotonation enthalpy (kcal/mol)
[CH2-]C(=O)OCSCc1ccccc1	C	361.8

**CC#CC(C(=O)O)C(=O)O**

ion formed	atom	deprotonation enthalpy (kcal/mol)
CC#CC(C(=O)[O-])C(=O)O	O	317.0
CC#C[C-](C(=O)O)C(=O)O	C	319.5